Electron affinities of radicals, computed (gas phase, 298.15 K, machine-learned potential, ±2 kJ/mol)

| radical | anion | electron affinity (kJ/mol) |
| --- | --- | --- |
| CC(=O)c1cc(C[NH])no1 | CC(=O)c1cc(C[NH-])no1 | 137.2 |
| [CH2]C(=O)c1cc(N(C)C)on1 | [CH2-]C(=O)c1cc(N(C)C)on1 | 198.7 |
| [CH2]C(=O)c1cc(N)on1 | [CH2-]C(=O)c1cc(N)on1 | 200.1 |
| [CH2]C(=O)c1cc(C(C)C)on1 | [CH2-]C(=O)c1cc(C(C)C)on1 | 206.0 |
| [CH2]C(=O)c1cc(C2CC2)on1 | [CH2-]C(=O)c1cc(C2CC2)on1 | 206.2 |
| [CH2]C(=O)c1cc(Cl)on1 | [CH2-]C(=O)c1cc(Cl)on1 | 231.5 |
| CC(=O)c1cc([NH])on1 | CC(=O)c1cc([NH-])on1 | 234.8 |
| [CH2]C(=O)c1cc(CN)no1 | [CH2-]C(=O)c1cc(CN)no1 | 235.6 |
| CC(=O)c1cc(C[O])no1 | CC(=O)c1cc(C[O-])no1 | 244.9 |
| [CH2]C(=O)c1cc(CO)no1 | [CH2-]C(=O)c1cc(CO)no1 | 247.1 |
| [CH2]C(=O)c1cc(S(C)(=O)=O)on1 | [CH2-]C(=O)c1cc(S(C)(=O)=O)on1 | 252.5 |
| [CH2]S(=O)(=O)c1cc(C(C)=O)no1 | [CH2-]S(=O)(=O)c1cc(C(C)=O)no1 | 290.6 |